**Bonds broken and formed, calculated (isolated molecules, 298.15 K, bond dissociation enthalpies in kJ/mol, machine-learned potential, ±1.8 kJ/mol)**

CC(C)C=C=O + Cl → CC(C=C=O)CCl + [H][H]: ΔH 66 kJ/mol
  broken: C-H in CC(C)C=C=O 428, Cl-H in Cl 431
  formed: C-Cl in CC(C=C=O)CCl 358, H-H in [H][H] 435